## Enthalpies of isomers (calculated, isolated molecules, 298.15 K)

### C10H17N (±0.009 eV)

{"isomer": "C1C[C@H]2CCC[C@]23CN[C@@H]3C1", "delta_h_relative_to_the_lowest_isomer_listed_ev": 0.000}
{"isomer": "C1C[C@H]2CCC[C@@]23CN[C@H]3C1", "delta_h_relative_to_the_lowest_isomer_listed_ev": 0.246}
{"isomer": "C1C[C@H]2CCC[C@]23CN[C@H]3C1", "delta_h_relative_to_the_lowest_isomer_listed_ev": 0.582}
{"isomer": "C1C[C@H]2CCC[C@@]23CN[C@@H]3C1", "delta_h_relative_to_the_lowest_isomer_listed_ev": 1.860}

### C12H10O3 (±0.03 eV)

{"isomer": "C=C/C=C(\\Oc1ccccc1)C(=O)C=O", "delta_h_relative_to_the_lowest_isomer_listed_ev": 2.574}
{"isomer": "COc1ccc(-c2cc(=O)cco2)cc1", "delta_h_relative_to_the_lowest_isomer_listed_ev": 1.571}
{"isomer": "CC(=O)Oc1ccc(-c2ccccc2)o1", "delta_h_relative_to_the_lowest_isomer_listed_ev": 0.830}
{"isomer": "COc1ccc2cccc(C(=O)O)c2c1", "delta_h_relative_to_the_lowest_isomer_listed_ev": 0.000}
{"isomer": "C#CCC(=O)c1cccc(C(=O)OC)c1", "delta_h_relative_to_the_lowest_isomer_listed_ev": 2.081}

### C15H10N2 (±0.03 eV)

{"isomer": "N#Cc1ccc(-c2c[nH]c3ccccc23)cc1", "delta_h_relative_to_the_lowest_isomer_listed_ev": 0.000}
{"isomer": "N#Cc1ccc([C@H](C#N)c2ccccc2)cc1", "delta_h_relative_to_the_lowest_isomer_listed_ev": 0.626}
{"isomer": "N#Cc1ccc(C=C=Cc2ccncc2)cc1", "delta_h_relative_to_the_lowest_isomer_listed_ev": 1.892}

### C11H14O3 (±0.03 eV)

{"isomer": "C=C[C@H](OC/C=C/OC)c1ccco1", "delta_h_relative_to_the_lowest_isomer_listed_ev": 0.644}
{"isomer": "C=C(CCO)CO/C=C\\c1ccco1", "delta_h_relative_to_the_lowest_isomer_listed_ev": 0.000}
{"isomer": "C=C[C@H](C#CC)OC/C=C\\CC(=O)O", "delta_h_relative_to_the_lowest_isomer_listed_ev": 0.511}
{"isomer": "C=C[C@H](CC(=O)O)OC/C=C\\C#CC", "delta_h_relative_to_the_lowest_isomer_listed_ev": 0.257}

### C9H10N6O4 (±0.013 eV)

{"isomer": "Cc1cc(NO)c(NNC(=O)O/C=N\\O)nc1C#N", "delta_h_relative_to_the_lowest_isomer_listed_ev": 0.000}
{"isomer": "Cc1cc(NO)c(NNC(=O)O/C=N/O)nc1C#N", "delta_h_relative_to_the_lowest_isomer_listed_ev": 0.086}

### C16H23N7 (±0.014 eV)

{"isomer": "CC(C)C(C)(C)n1cnnc1/N=N/[C@H]1CNCc2ccncc21", "delta_h_relative_to_the_lowest_isomer_listed_ev": 0.000}
{"isomer": "CC(C)C(C)(C)n1cnnc1/N=N\\[C@H]1CNCc2ccncc21", "delta_h_relative_to_the_lowest_isomer_listed_ev": 0.307}

### C16H26N2O3S2 (±0.014 eV)

{"isomer": "CN(CS(=O)(=O)[C@H]1CCC[C@@H]2CCOCC[C@@H]2C1)c1ccns1", "delta_h_relative_to_the_lowest_isomer_listed_ev": 0.097}
{"isomer": "CN(CS(=O)(=O)[C@H]1CCC[C@@H]2CCOCC[C@H]2C1)c1ccns1", "delta_h_relative_to_the_lowest_isomer_listed_ev": 0.000}
{"isomer": "CN(CS(=O)(=O)[C@H]1CCC[C@H]2CCOCC[C@H]2C1)c1ccns1", "delta_h_relative_to_the_lowest_isomer_listed_ev": 0.107}
{"isomer": "CN(CS(=O)(=O)[C@H]1CCC[C@H]2CCOCC[C@@H]2C1)c1ccns1", "delta_h_relative_to_the_lowest_isomer_listed_ev": 0.094}

### C6H14N2OS2 (±0.02 eV)

{"isomer": "CN(C)[C@]1(O)C[C@H](S)NCS1", "delta_h_relative_to_the_lowest_isomer_listed_ev": 0.268}
{"isomer": "C[S@](=O)NC(=S)NC(C)(C)C", "delta_h_relative_to_the_lowest_isomer_listed_ev": 0.000}
{"isomer": "N[C@]1(S)C[C@@H](S)C[C@H](NO)C1", "delta_h_relative_to_the_lowest_isomer_listed_ev": 0.863}